Calculated isomers (gas phase, 298.15 K):

**C14H12N2O2 (±0.3 kcal/mol)**

{"isomer": "O=C(Cc1ccncc1)O/N=C\\c1ccccc1", "enthalpy_above_the_lowest_of_these_kcal_per_mol": 1.2}
{"isomer": "O=C(Cc1ccncc1)O/N=C/c1ccccc1", "enthalpy_above_the_lowest_of_these_kcal_per_mol": 0.0}

**C5H6N4O2 (±0.5 kcal/mol)**

{"isomer": "CC(=O)NC(=O)c1cnn[nH]1", "enthalpy_above_the_lowest_of_these_kcal_per_mol": 3.9}
{"isomer": "C=Cn1nc(N)nc1C(=O)O", "enthalpy_above_the_lowest_of_these_kcal_per_mol": 0.0}

**C13H18N2O4S2 (±0.3 kcal/mol)**

{"isomer": "CCO[C@@H]1C[C@H](C(=O)OC)c2nc(C(N)=O)sc2[C@@H]1SC", "enthalpy_above_the_lowest_of_these_kcal_per_mol": 1.6}
{"isomer": "CCO[C@@H]1C[C@H](C(=O)OC)c2nc(C(N)=O)sc2[C@H]1SC", "enthalpy_above_the_lowest_of_these_kcal_per_mol": 0.5}
{"isomer": "CCO[C@@H]1C[C@@H](C(=O)OC)c2nc(C(N)=O)sc2[C@@H]1SC", "enthalpy_above_the_lowest_of_these_kcal_per_mol": 0.4}
{"isomer": "CCO[C@@H]1C[C@@H](C(=O)OC)c2nc(C(N)=O)sc2[C@H]1SC", "enthalpy_above_the_lowest_of_these_kcal_per_mol": 0.0}

**C9H13NSi (±0.2 kcal/mol)**

{"isomer": "Cc1ccc(C/N=C\\[SiH3])cc1", "enthalpy_above_the_lowest_of_these_kcal_per_mol": 2.1}
{"isomer": "Cc1ccc(C/N=C/[SiH3])cc1", "enthalpy_above_the_lowest_of_these_kcal_per_mol": 0.0}

**C12H20BrF2NO (±0.3 kcal/mol)**

{"isomer": "CC(C)N1CC[C@@H]2C[C@H](Br)C[C@@]2(C(F)F)[C@@H]1O", "enthalpy_above_the_lowest_of_these_kcal_per_mol": 5.3}
{"isomer": "CC(C)N1CC[C@@H]2C[C@@H](Br)C[C@@]2(C(F)F)[C@@H]1O", "enthalpy_above_the_lowest_of_these_kcal_per_mol": 3.8}
{"isomer": "CC(C)N1CC[C@@H]2C[C@@H](Br)C[C@@]2(C(F)F)[C@H]1O", "enthalpy_above_the_lowest_of_these_kcal_per_mol": 3.0}
{"isomer": "CC(C)N1CC[C@@H]2C[C@@H](Br)C[C@]2(C(F)F)[C@@H]1O", "enthalpy_above_the_lowest_of_these_kcal_per_mol": 0.0}

**C12H10OS (±0.6 kcal/mol)**

{"isomer": "C(=CCc1cccs1)=Cc1ccco1", "enthalpy_above_the_lowest_of_these_kcal_per_mol": 65.9}
{"isomer": "C(=CCc1ccco1)=Cc1cccs1", "enthalpy_above_the_lowest_of_these_kcal_per_mol": 64.7}
{"isomer": "C=C(/C=C/c1ccco1)c1cccs1", "enthalpy_above_the_lowest_of_these_kcal_per_mol": 47.3}
{"isomer": "C(/C=C/c1cccs1)=C\\c1ccco1", "enthalpy_above_the_lowest_of_these_kcal_per_mol": 43.5}
{"isomer": "C(=C/c1cccs1)/Oc1ccccc1", "enthalpy_above_the_lowest_of_these_kcal_per_mol": 32.2}
{"isomer": "S=C(Cc1ccccc1)c1ccco1", "enthalpy_above_the_lowest_of_these_kcal_per_mol": 31.8}
{"isomer": "O=C(Cc1cccs1)c1ccccc1", "enthalpy_above_the_lowest_of_these_kcal_per_mol": 14.2}
{"isomer": "CC(=O)c1ccc2cccc(S)c2c1", "enthalpy_above_the_lowest_of_these_kcal_per_mol": 0.0}

**C5H8F3NS (±0.2 kcal/mol)**

{"isomer": "CSC/N=C\\CC(F)(F)F", "enthalpy_above_the_lowest_of_these_kcal_per_mol": 3.0}
{"isomer": "CSC/N=C/CC(F)(F)F", "enthalpy_above_the_lowest_of_these_kcal_per_mol": 0.0}

**C6H9N (±0.3 kcal/mol)**

{"isomer": "C#CCN(C)C=C", "enthalpy_above_the_lowest_of_these_kcal_per_mol": 49.8}
{"isomer": "C#C/C=C/N(C)C", "enthalpy_above_the_lowest_of_these_kcal_per_mol": 44.8}
{"isomer": "C#CC/C=C/CN", "enthalpy_above_the_lowest_of_these_kcal_per_mol": 43.0}
{"isomer": "C#C/C=C\\CCN", "enthalpy_above_the_lowest_of_these_kcal_per_mol": 39.5}
{"isomer": "C#CC/C=N/CC", "enthalpy_above_the_lowest_of_these_kcal_per_mol": 39.4}
{"isomer": "CC/C=C/CC#N", "enthalpy_above_the_lowest_of_these_kcal_per_mol": 2.8}
{"isomer": "CCC/C=C\\C#N", "enthalpy_above_the_lowest_of_these_kcal_per_mol": 1.4}
{"isomer": "CC(C)/C=C\\C#N", "enthalpy_above_the_lowest_of_these_kcal_per_mol": 0.0}